**Vibrations (calculated, gas phase, harmonic)**

**CN(CC(N)=O)[C@H]1C[C@@H]2COCN[C@H]2[C@@H]1S(C)(=O)=O, C11H21N3O4S**

Vibrational wavenumbers, cm⁻¹: 24, 37, 45, 67, 86, 99, 143, 147, 192, 197, 216, 223, 241, 254, 268, 298, 315, 335, 346, 356, 382, 398, 413, 470, 474, 499, 515, 524, 539, 549, 556, 593, 644, 685, 695, 767, 811, 836, 845, 882, 907, 928, 940, 956, 980, 982, 997, 999, 1033, 1057, 1081, 1085, 1097, 1101, 1124, 1140, 1155, 1168, 1176, 1181, 1184, 1203, 1232, 1239, 1255, 1260, 1285, 1322, 1333, 1336, 1349, 1355, 1357, 1362, 1367, 1382, 1392, 1395, 1414, 1423, 1428, 1454, 1458, 1467, 1485, 1489, 1498, 1505, 1509, 1512, 1520, 1589, 1778, 2957, 2983, 3009, 3018, 3037, 3048, 3051, 3058, 3066, 3084, 3090, 3100, 3109, 3112, 3135, 3142, 3166, 3176, 3483, 3589, 3735
Zero-point energy: 893.3 kJ/mol
Entropy at 298.15 K (vibrations below 60 cm^-1 counted as 60): 582.6 J/(mol K)
Rotational constants (GHz): 0.542, 0.256, 0.200

**C/N=C/C[Si](C)(C)C, C6H15NSi**

Vibrational wavenumbers, cm⁻¹: 32, 60, 115, 134, 156, 164, 172, 182, 199, 219, 227, 232, 322, 356, 544, 605, 676, 678, 695, 706, 718, 769, 818, 863, 871, 879, 953, 990, 1086, 1141, 1144, 1173, 1214, 1288, 1290, 1296, 1391, 1442, 1447, 1456, 1459, 1461, 1469, 1472, 1477, 1489, 1509, 1718, 2980, 2988, 3026, 3027, 3030, 3039, 3085, 3102, 3108, 3110, 3110, 3110, 3112, 3114, 3118
Zero-point energy: 519.3 kJ/mol
Entropy at 298.15 K (vibrations below 60 cm^-1 counted as 60): 457.1 J/(mol K)
Rotational constants (GHz): 2.813, 0.850, 0.846

**C/N=C\C[Si](C)(C)C, C6H15NSi**

Vibrational wavenumbers, cm⁻¹: 44, 77, 96, 117, 153, 159, 174, 185, 206, 216, 226, 270, 332, 476, 572, 612, 679, 680, 698, 706, 722, 768, 827, 864, 873, 879, 916, 958, 1033, 1117, 1144, 1160, 1198, 1289, 1290, 1297, 1414, 1429, 1451, 1459, 1461, 1462, 1471, 1472, 1479, 1496, 1519, 1697, 3014, 3026, 3027, 3028, 3036, 3080, 3087, 3105, 3108, 3109, 3112, 3112, 3113, 3114, 3130
Zero-point energy: 520.5 kJ/mol
Entropy at 298.15 K (vibrations below 60 cm^-1 counted as 60): 453.8 J/(mol K)
Rotational constants (GHz): 2.521, 0.995, 0.938